Bond dissociation enthalpies (calculated, isolated molecules, 298.15 K, from a machine-learned potential, ±0.5 kcal/mol)

**CP(C)CN=C[Si](C)(C)C**

bond	radicals formed	bond dissociation enthalpy (kcal/mol)
C-H	[CH2][Si](C)(C)C=NCP(C)C + hydrogen atom ([H])	101.2
C-H	[CH2]P(C)CN=C[Si](C)(C)C + hydrogen atom ([H])	97.9
C-Si	C[Si](C)C=NCP(C)C + methyl radical ([CH3])	90.8
C-H	CP(C)CN=[C][Si](C)(C)C + hydrogen atom ([H])	88.8
C-Si	[CH]=NCP(C)C + C[Si](C)C	88.7
C-H	CP(C)[CH]N=C[Si](C)(C)C + hydrogen atom ([H])	84.6
C-P	methyl radical ([CH3]) + C[P]CN=C[Si](C)(C)C	75.6
C-N	[CH2]P(C)C + C[Si](C)(C)C=[N]	63.9
C-P	C[P]C + [CH2]N=C[Si](C)(C)C	60.7

**CN(C)c1cc(CN)on1**

bond	radicals formed	bond dissociation enthalpy (kcal/mol)
C-H	CN(C)c1[c]c(CN)on1 + hydrogen atom ([H])	120.2
C-C	CN(C)c1c[c]on1 + [CH2]N	103.0
C-N	C[N]C + NCc1c[c]no1	102.3
N-H	CN(C)c1cc(C[NH])on1 + hydrogen atom ([H])	100.6
C-H	[CH2]N(C)c1cc(CN)on1 + hydrogen atom ([H])	91.9
C-H	CN(C)c1cc([CH]N)on1 + hydrogen atom ([H])	81.5
C-N	methyl radical ([CH3]) + C[N]c1cc(CN)on1	74.9
C-N	[CH2]c1cc(N(C)C)no1 + amino radical ([NH2])	73.1

**FC(F)c1cc[nH]n1**

bond	radicals formed	bond dissociation enthalpy (kcal/mol)
C-H	FC(F)c1[c]c[nH]n1 + hydrogen atom ([H])	121.9
C-H	FC(F)c1c[c][nH]n1 + hydrogen atom ([H])	120.0
C-C	F[CH]F + [c]1cc[nH]n1	111.4
C-F	fluorine atom ([F]) + F[CH]c1cc[nH]n1	111.0
N-H	FC(F)C1=N[N]C=C1 + hydrogen atom ([H])	110.9
C-H	F[C](F)c1cc[nH]n1 + hydrogen atom ([H])	97.9